## Electron affinities of radicals, computed (gas phase, 298.15 K, ±0.5 kcal/mol)

radical: anion, electron affinity (kcal/mol)
[C]#CCCC(=S)c1ccc(Cl)cc1: [C-]#CCCC(=S)c1ccc(Cl)cc1, 78.5
CN(CCc1ccccc1)C(=O)[CH]S(C)(=O)=O: CN(CCc1ccccc1)C(=O)[CH-]S(C)(=O)=O, 68.8
[CH2]S(=O)(=O)CC(=O)N(C)CCc1ccccc1: [CH2-]S(=O)(=O)CC(=O)N(C)CCc1ccccc1, 57.3
COCCOC(=O)C=CC[O]: COCCOC(=O)C=CC[O-], 55.2
[NH]C(=O)CC(O)=CC1CO1: [NH-]C(=O)CC(O)=CC1CO1, 82.4
NC(=O)[CH]C(O)=CC1CO1: NC(=O)[CH-]C(O)=CC1CO1, 47.2
NC(=O)CC([O])=CC1CO1: NC(=O)CC([O-])=CC1CO1, 61.8